**Bonds broken and formed (computed, isolated molecules, 298.15 K, bond dissociation enthalpies in kcal/mol, ±0.5 kcal/mol)**

CC(=O)CCC(C)C(=O)O + hydrogen chloride, Cl -> CC(CCCl)C(=O)O + acetaldehyde, CC=O: ΔH 12.9 kcal/mol
  broken: C-C in CC(=O)CCC(C)C(=O)O 84.7, Cl-H in hydrogen chloride, Cl 103.0
  formed: C-Cl in CC(CCCl)C(=O)O 85.7, C-H in acetaldehyde, CC=O 89.1